Acidities, computed (gas phase, 298.15 K, from a machine-learned potential, ±2 kJ/mol):

C#Cc1cc(Cc2ccccc2)ccn1:

| ion formed | atom | deprotonation enthalpy (kJ/mol) |
| --- | --- | --- |
| [C-]#Cc1cc(Cc2ccccc2)ccn1 | C | 1539.9 |

CCC1CC(=O)N(Br)C1:

| ion formed | atom | deprotonation enthalpy (kJ/mol) |
| --- | --- | --- |
| CCC1[CH-]C(=O)N(Br)C1 | C | 1512.5 |

C=COC(=O)CN(C)C:

| ion formed | atom | deprotonation enthalpy (kJ/mol) |
| --- | --- | --- |
| C=COC(=O)[CH-]N(C)C | C | 1507.9 |